Geometry of COC/C=N\CC1CC1, C7H13NO, calculated (isolated molecules, Å, at the energy minimum)

Rotational constants (GHz): 3.733, 0.717, 0.678

22
C7H13NO
H -2.722 0.626 -1.729
H 1.059 -1.446 1.305
H -0.052 1.993 -2.507
H -0.655 1.648 -0.822
H -2.162 0.966 -3.436
C 0.677 -0.419 1.376
H -1.390 -0.044 1.995
C -1.898 0.743 -2.414
H -0.147 -0.422 -3.058
O 0.907 0.102 2.662
H 0.370 -1.389 -0.830
C -0.637 1.357 -1.861
C 2.281 0.119 2.972
H 2.383 0.527 3.973
C -0.689 -0.110 -2.175
H 1.200 0.179 0.618
H 2.835 0.747 2.268
C -0.810 -0.386 1.140
H -1.145 -2.057 -1.435
H 2.703 -0.890 2.948
N -1.437 -0.700 0.082
C -0.670 -1.144 -1.071